# Enthalpies of isomers, computed (isolated molecules, 298.15 K)

## C15H21F2N3O2S (±1 kcal/mol)

| isomer | relative enthalpy (kcal/mol) |
| --- | --- |
| O/N=C/c1nsc(C(O)(F)F)c1C[C@H]1CCC[C@@H]2CCN[C@@H]2C1 | 32.5 |
| C[C@H]1CS[C@H](C(N)=O)[C@]1(COc1ccc(N(C)C)cn1)C(F)F | 0.0 |

## C21H24N2S (±1 kcal/mol)

| isomer | relative enthalpy (kcal/mol) |
| --- | --- |
| C[C@H](c1ccc2cnncc2c1)c1cc(CC2CCCCC2)cs1 | 0.0 |
| C(=N/[C@H]1CCC[C@H]2SC[C@H]21)/c1cccc2ccc3c(c12)CCNC3 | 8.3 |

## C9H9N7O3 (±0.3 kcal/mol)

| isomer | relative enthalpy (kcal/mol) |
| --- | --- |
| CC(=O)N(Cc1cnnc(/C=N/O)c1)c1nnon1 | 0.0 |
| CC(=O)N(Cc1cnnc(/C=N\O)c1)c1nnon1 | 2.0 |

## C10H19ClN2O2S (±0.3 kcal/mol)

| isomer | relative enthalpy (kcal/mol) |
| --- | --- |
| NS(=O)(=O)[C@H]1CC[C@@H](C[C@H]2NCC[C@@H]2Cl)C1 | 0.5 |
| NS(=O)(=O)[C@H]1CC[C@H](C[C@@H]2NCC[C@H]2Cl)C1 | 1.3 |
| NS(=O)(=O)[C@H]1CC[C@H](C[C@H]2NCC[C@@H]2Cl)C1 | 0.5 |
| NS(=O)(=O)[C@H]1CC[C@H](C[C@H]2NCC[C@H]2Cl)C1 | 0.0 |

## C16H16N2 (±0.8 kcal/mol)

| isomer | relative enthalpy (kcal/mol) |
| --- | --- |
| Cc1ccc([C@](N)(C#N)Cc2ccccc2)cc1 | 0.2 |
| Cc1ccc(/C=C/C=N/c2ccc(N)cc2)cc1 | 11.5 |
| CN(C)c1ccc2c(-c3ccccc3)c[nH]c2c1 | 3.2 |
| CN(C)c1cc2cccc(-c3ccccc3)c2[nH]1 | 0.0 |

## C5H10O3S (±0.19 kcal/mol)

| isomer | relative enthalpy (kcal/mol) |
| --- | --- |
| CO/C=C/[C@H](O)[S@](C)=O | 0.8 |
| CO/C=C/[C@H](O)[S@@](C)=O | 0.0 |
| CO/C=C\[C@H](O)[S@](C)=O | 1.6 |
| CO/C=C\[C@H](O)[S@@](C)=O | 1.2 |

## C11H12NP (±0.2 kcal/mol)

| isomer | relative enthalpy (kcal/mol) |
| --- | --- |
| CP(C)/C=C/c1ccc(C#N)cc1 | 0.0 |
| CP(C)/C=C\c1ccc(C#N)cc1 | 2.1 |

## C11H16O3S (±0.7 kcal/mol)

| isomer | relative enthalpy (kcal/mol) |
| --- | --- |
| CS(=O)(=O)[C@@H]1CC[C@@H](c2ccco2)CC1 | 0.0 |
| COC(=O)[C@]12CSCC[C@H]1C[C@H]1OC[C@H]12 | 5.9 |